# Boat cut from silicon carbide, C6H22Si6, heated, 1.5 ps at each temperature, computed

temperature (K)	bonds left from before heating	pieces	outcome
300	100%	1	holds its shape
700	100%	1	holds its shape
1100	100%	1	bends but holds
1600	100%	1	bends but holds
2200	100%	1	bends but holds

# Bracelet cut from copper chloride, Cu14Cl14

Root-mean-square spreads of the atoms along three axes (Å): as cut 4.6 × 4.3 × 1.2, relaxed 3.2 × 1.9 × 1.8

Energy released: 16.7 eV, ±2%

As cut (Å):
Cl -6.63 1.33 -1.34
Cu -5.29 0.02 -0.00
Cu -5.34 2.67 -2.67
Cl -3.99 -1.32 -1.31
Cl -3.96 4.00 -1.31
Cu -2.66 -2.63 0.00
Cl -1.27 -3.98 -1.32
Cl -1.28 6.63 -1.32
Cu 0.01 -5.31 0.00
Cu 0.01 7.97 -2.68
Cl 1.33 -6.63 -1.35
Cl 1.34 9.29 -1.34
Cu 2.64 -5.30 -2.70
Cu 2.68 7.91 -0.01
Cl 3.98 -4.00 -1.35
Cl 4.00 6.62 -1.29
Cu 5.33 -2.65 -2.64
Cu 5.31 0.02 0.01
Cu 5.28 2.63 -2.65
Cu 5.32 5.31 0.00
Cl 6.62 -1.30 -1.34
Cl 6.61 1.33 -3.99
Cl 6.61 1.35 1.27
Cl 6.65 4.01 -1.35
Cu 7.97 -2.67 0.01
Cu 7.95 -0.01 -2.64
Cu 7.96 2.65 -0.01
Cl 9.28 1.35 -1.34

Relaxed (Å):
Cl (-1.03, 1.68, -0.18); Cu (-0.93, 0.50, -1.98); Cu (-0.00, 0.03, 0.72); Cl (-1.14, -0.56, -3.80); Cl (0.62, -1.73, 1.76); Cu (0.73, -1.43, -4.40); Cl (2.39, -2.38, -5.37); Cl (0.66, 4.82, 1.15); Cu (2.41, -3.73, -3.72); Cu (1.68, 5.93, -0.36); Cl (2.47, -5.17, -2.15); Cl (2.56, 6.79, -2.12); Cu (3.48, -3.73, -0.96); Cu (2.36, 4.64, -2.47); Cl (4.58, -2.36, 0.28); Cl (1.42, 2.67, -2.58); Cu (2.58, -1.95, 0.95); Cu (2.23, 1.17, -0.93); Cu (4.67, 4.75, -0.97); Cu (0.83, 3.43, -0.55); Cl (2.26, -0.80, -2.03); Cl (4.90, 4.06, -3.00); Cl (2.66, 1.53, 1.20); Cl (4.51, 5.38, 1.07); Cu (4.34, -0.36, -1.62); Cu (5.49, 2.17, -2.19); Cu (3.38, 3.55, 1.09); Cl (6.35, 0.36, -1.50)

# Bridge cut from magnesium oxide, Mg20O20, heated, 1.5 ps at each temperature

temperature (K)  bonds left from before heating  pieces  outcome
300              95%                             1       bends but holds
700              91%                             1       bends but holds
1100             86%                             1       bends but holds
1600             72%                             1       rearranges
2200             71%                             1       rearranges

Relaxed (Å):
O (-5.35, -2.48, 1.53); Mg (-4.11, -2.57, 3.12); O (-3.41, 0.94, 1.53); Mg (-4.37, -0.74, 1.56); O (-4.63, -0.66, 3.51); Mg (-3.87, 1.13, 3.39); O (-3.39, -2.87, 4.83); Mg (-1.81, -0.09, 1.33); O (-2.68, -1.86, 1.82); Mg (-3.53, -0.84, 5.12); O (-3.25, 1.19, 5.16); Mg (-1.64, -2.78, 5.44); O (-1.65, -0.94, 5.85); Mg (-1.62, 0.98, 6.05); O (0.58, -3.07, 1.59); Mg (-0.97, -2.36, 2.52); O (-0.11, -2.71, 4.31); O (-0.62, -0.57, -0.29); Mg (0.84, -1.68, 0.41); O (-0.37, -0.34, 2.61); Mg (-0.01, -0.62, 4.65); O (0.23, 1.08, 5.88); Mg (1.47, -3.18, 3.29); O (2.38, -0.61, 0.93); Mg (1.45, 0.15, 2.44); O (1.99, -0.19, 4.18); Mg (2.05, 0.76, 5.84); O (3.26, -2.68, 3.46); Mg (3.70, -1.09, 4.55); O (3.77, 0.03, 6.25); Mg (3.87, 0.09, -0.13); O (5.07, -1.28, 0.47); Mg (3.89, -1.75, 1.94); O (4.46, 1.82, -0.31); Mg (6.23, -0.46, 1.66); O (5.12, -0.53, 3.25); Mg (5.33, 0.97, 6.45); Mg (5.89, 2.28, 0.66); O (6.79, 1.36, 2.00); Mg (6.05, 1.09, 3.76)

# Chain link cut from gallium nitride, Ga17N17

Root-mean-square spreads of the atoms along three axes (Å): as cut 3.9 × 3.1 × 0.9, relaxed 4.5 × 4.0 × 0.4

Energy released: 29.9 eV, ±2%

# Rocket cut from silver, Ag44

Root-mean-square spreads of the atoms along three axes (Å): as cut 6.4 × 2.6 × 2.0, relaxed 4.2 × 2.1 × 1.8

Energy released: 15.2 eV, error not measured

As cut (Å):
Ag -4.05 -8.13 -4.05
Ag -4.09 -6.11 -6.14
Ag -4.05 -6.09 -2.07
Ag -4.02 -4.11 -4.10
Ag -4.06 2.05 -2.07
Ag -4.07 4.06 -4.07
Ag -2.07 -6.09 -4.05
Ag -2.01 -4.07 -2.03
Ag -2.02 -2.04 -0.02
Ag -2.02 -2.04 4.04
Ag -2.01 -2.03 8.08
Ag -2.01 -2.06 12.14
Ag -2.02 -2.06 16.28
Ag -2.00 -0.02 -2.04
Ag -2.03 -0.01 2.03
Ag -2.01 0.01 6.11
Ag -2.02 0.02 10.13
Ag -2.04 -0.01 14.20
Ag -1.99 2.01 -4.05
Ag -2.05 2.02 0.02
Ag -2.01 4.07 -1.99
Ag -0.00 -2.00 -2.03
Ag 0.03 -2.03 2.05
Ag 0.02 -2.02 6.08
Ag 0.04 -2.01 10.17
Ag 0.01 -2.02 14.21
Ag 0.00 0.00 0.01
Ag 0.03 0.02 4.06
Ag -0.01 -0.00 8.08
Ag 0.00 -0.01 12.17
Ag -0.02 -0.01 16.22
Ag -0.02 2.02 2.04
Ag 0.00 2.02 6.09
Ag -0.04 2.05 10.18
Ag 2.04 -2.05 0.00
Ag 2.01 -1.99 4.07
Ag 2.05 -2.04 8.09
Ag 2.02 -2.02 12.17
Ag 2.01 -0.03 -2.02
Ag 1.98 -0.02 2.02
Ag 2.05 0.01 6.10
Ag 2.01 0.01 10.17
Ag 4.05 -2.02 -2.05
Ag 4.08 0.00 -4.08

Relaxed (Å):
Ag (-2.23, -5.67, -1.26); Ag (-2.33, -3.19, -2.52); Ag (-0.63, -5.55, 0.98); Ag (-0.28, -1.65, -1.48); Ag (-3.30, 1.59, -1.89); Ag (-1.54, 3.59, -0.91); Ag (0.16, -4.33, -1.46); Ag (-1.98, -3.30, 0.15); Ag (-3.28, -1.61, 1.96); Ag (-3.36, -3.08, 4.39); Ag (-2.81, -2.47, 7.05); Ag (-2.06, -1.57, 9.57); Ag (-0.87, -0.56, 11.99); Ag (-2.82, -0.87, -0.77); Ag (-3.51, 0.88, 3.12); Ag (-4.03, -0.58, 5.39); Ag (-3.10, 0.32, 7.81); Ag (-2.03, 1.21, 10.14); Ag (-0.66, 1.05, -1.55); Ag (-2.37, 1.45, 0.68); Ag (0.33, 2.39, 0.67); Ag (0.86, -3.13, 0.95); Ag (-1.21, -3.44, 2.73); Ag (-0.67, -3.32, 5.39); Ag (-0.22, -3.26, 8.07); Ag (0.17, -2.76, 10.69); Ag (-0.69, -0.77, 1.32); Ag (-1.56, -0.94, 4.14); Ag (-0.67, -0.77, 6.94); Ag (0.34, -0.04, 9.62); Ag (2.02, -0.95, 11.52); Ag (-0.87, 1.64, 3.02); Ag (-2.06, 1.47, 5.50); Ag (-0.56, 1.82, 7.76); Ag (3.02, -1.55, 1.41); Ag (1.00, -1.87, 3.49); Ag (1.67, -2.04, 6.17); Ag (2.17, -1.99, 8.91); Ag (1.61, 0.07, -0.25); Ag (1.60, 0.62, 2.44); Ag (0.71, 0.62, 5.04); Ag (1.92, 0.42, 7.46); Ag (2.33, -2.43, -1.28); Ag (1.48, -0.20, -2.94)

# Stool cut from cubic boron nitride, B6H18N6, heated, 1.5 ps at each temperature

temperature (K),bonds left from before heating,pieces,outcome
300,100%,1,bends but holds
700,100%,1,bends but holds
1100,100%,1,bends but holds
1600,100%,1,bends but holds
2200,84%,4,breaks up

Pieces at the end of 2200 K: B3H8N3, 2 BH4N and BH2N